Relaxed molecules, calculated positions (Å). Atoms in no particular order

Positions:
H1 -0.862 1.863 -1.597
H2 -4.479 -1.851 -1.075
O3 -2.830 -0.687 -1.236
C4 0.407 -0.343 0.719
C5 -0.973 1.145 -0.786
H6 4.835 -0.355 0.773
C7 -4.056 -0.992 -0.568
C8 0.332 0.597 -0.308
H9 3.665 0.880 -0.930
C10 1.628 -0.841 1.150
C11 1.524 1.023 -0.887
C12 -2.221 0.365 -0.706
H13 -3.862 -1.229 0.479
H14 -2.536 1.871 1.011
C15 -2.167 1.316 0.171
H16 1.663 -1.579 1.942
C17 2.753 0.533 -0.463
C18 2.820 -0.406 0.564
H19 -0.503 -0.691 1.189
H20 -4.738 -0.144 -0.629
H21 4.060 -1.271 1.915
N22 4.047 -0.953 0.960
H23 1.493 1.755 -1.687

SMILES: COC1=C[C@H]1c1ccc(N)cc1

---

Positions:
H1 -0.271 0.782 -1.432
H2 0.052 -2.503 0.001
H3 1.263 -2.278 -1.248
H4 0.244 2.290 -0.711
N5 -1.764 0.432 1.058
C6 -0.094 1.280 -0.477
H7 2.011 -1.127 0.892
C8 1.232 -0.743 0.244
C9 0.544 -1.753 -0.619
N10 -2.051 -0.446 1.729
H11 -2.076 2.227 0.202
H12 -0.211 -1.307 -1.262
C13 0.970 0.566 0.305
H14 1.526 1.169 1.013
C15 -1.377 1.415 0.307

SMILES: C/C=C\CC=[N+]=[N-]

---

Positions:
H1 1.325 -0.062 2.341
C2 0.662 -0.538 0.367
Br3 -1.041 2.497 0.286
H4 1.337 1.304 1.243
H5 -2.574 0.628 -0.215
N6 -1.204 0.426 -1.728
C7 -0.835 -0.411 0.530
H8 -0.209 0.401 -1.900
H9 2.586 0.054 1.106
C10 1.175 -1.344 -0.567
H11 2.245 -1.445 -0.689
H12 -1.087 -0.179 1.563
H13 0.539 -1.927 -1.220
H14 -1.647 1.105 -2.327
C15 1.533 0.236 1.311
H16 -1.303 -1.363 0.272
C17 -1.502 0.617 -0.373

SMILES: C=C(C)C[C@H](N)Br

---

Positions:
C1 -0.759 0.029 1.188
O2 -0.116 2.312 1.080
C3 -1.267 -3.544 -0.394
C4 2.553 1.559 0.776
C5 -0.673 -1.324 0.546
O6 0.496 2.684 -1.401
O7 1.490 0.639 1.019
H8 0.784 -3.962 -0.908
H9 -1.875 0.039 -1.436
H10 -2.081 1.744 -0.882
C11 0.068 -3.279 -0.477
S12 -2.113 -2.249 0.339
H13 3.439 1.097 1.200
H14 -1.765 0.433 1.083
S15 0.206 1.215 -1.261
C16 0.215 1.056 0.643
C17 0.410 -2.006 0.063
H18 2.361 2.509 1.270
C19 -1.556 1.071 -1.557
H20 -1.697 1.392 -2.587
H21 -1.796 -4.423 -0.719
H22 2.701 1.729 -0.290
H23 0.117 2.926 0.345
H24 -0.551 -0.036 2.258
H25 1.411 -1.609 0.103

SMILES: CO[C@](O)(Cc1cccs1)[S@@](C)=O